Calculated geometry (isolated molecules, Å, at the energy minimum)

27
C10H14O3
H 0.675 -2.287 -2.792
H 0.059 2.460 2.687
C -0.670 1.524 4.472
C -1.084 -0.492 -5.776
C 0.444 1.803 3.467
H -0.293 0.878 5.272
H -0.610 0.471 -5.943
H 1.760 -1.738 1.767
O -0.427 -1.192 -4.716
H -1.008 2.454 4.924
H 1.511 -0.131 3.523
C 1.062 -1.558 -0.196
H -0.985 -1.126 -6.649
H 0.181 0.813 0.945
C 0.381 -0.850 -1.254
H -0.059 0.119 -1.054
C 0.956 0.535 2.867
C 0.264 -1.330 -2.503
H -1.513 0.198 3.340
H -2.131 -0.334 -5.532
C 1.218 -1.109 1.070
O -0.955 0.532 -3.373
H 1.253 2.327 3.983
H 1.481 -2.523 -0.452
C -0.436 -0.546 -3.536
O -1.808 0.951 3.859
C 0.734 0.150 1.600
SMILES: COC(=O)/C=C/C=C\C=C\CCO

25
C9H13NO2
H -2.284 -0.224 -2.292
H -4.646 0.135 1.194
C 5.639 1.589 0.635
C -2.378 -0.588 -1.275
H 5.410 2.225 1.486
C -3.559 -1.109 -0.892
H 0.023 0.422 -1.926
H -3.039 -1.676 1.111
C -3.915 -1.626 0.469
N -4.937 -0.833 1.158
H 6.392 2.047 0.004
H 2.413 1.117 -1.503
C -1.197 -0.455 -0.449
H 1.070 -0.117 0.959
H -4.295 -2.646 0.384
O 4.484 1.434 -0.194
C -0.043 0.079 -0.899
H -5.802 -0.850 0.633
H -4.361 -1.127 -1.622
C 1.127 0.223 -0.069
C 2.284 0.757 -0.493
H 5.976 0.621 0.997
O 3.449 0.522 1.580
C 3.430 0.873 0.425
H -1.239 -0.792 0.580
SMILES: COC(=O)/C=C/C=C/C=C\CN

25
C9H13NO2
H 3.451 0.203 -3.531
H 4.808 -0.577 -3.116
H 3.740 -0.941 -0.657
C -0.993 0.161 0.440
H -4.895 2.017 3.959
H 1.690 -0.262 0.255
C -3.832 1.818 3.892
H 0.388 -1.081 -2.446
H -0.151 0.253 1.114
N 3.884 -0.712 -3.508
C -2.196 0.526 0.911
H -3.534 1.069 4.622
H -1.673 -0.422 -1.519
C 2.854 -1.058 -1.273
C -0.789 -0.341 -0.898
O -3.615 1.330 2.565
H -3.257 2.725 4.061
C 3.099 -1.602 -2.648
C 0.398 -0.717 -1.427
O -1.435 1.151 3.088
C -2.333 1.025 2.291
H 3.640 -2.546 -2.574
H -3.092 0.466 0.309
C 1.679 -0.662 -0.751
H 2.163 -1.823 -3.158
SMILES: COC(=O)/C=C/C=C\C=C/CN

25
C9H13NO2
C -1.541 -1.021 -0.860
C 0.135 2.410 2.252
C -1.747 0.008 -0.008
H 1.443 -2.136 -4.136
H -1.973 2.094 1.731
H -1.037 -3.033 -2.535
H 1.390 4.568 3.061
C -0.970 1.734 1.550
N 1.495 -3.112 -3.872
C -0.264 -1.616 -1.197
H 1.225 3.429 4.405
H 0.816 -3.599 -4.443
H 1.966 -2.815 -1.866
H -2.407 -1.457 -1.345
H 1.152 -4.324 -2.228
C -0.716 0.711 0.718
H 0.165 4.864 4.328
C -0.144 -2.637 -2.059
C 1.161 -3.257 -2.454
O -0.330 3.405 3.030
C 0.686 4.109 3.751
H -2.764 0.347 0.150
O 1.306 2.131 2.161
H 0.319 0.419 0.596
H 0.632 -1.223 -0.731
SMILES: COC(=O)/C=C/C=C\C=C\CN

33
C15H16O2
H -1.373 0.288 2.120
C 1.912 -3.120 -1.745
C -3.753 5.934 3.536
C 0.615 -3.450 -3.761
H 1.351 -3.290 0.319
C -2.132 2.858 2.471
H 3.020 -2.814 0.047
H 3.818 -4.445 -4.224
H 0.800 1.308 0.217
H -0.562 3.130 1.128
C 0.221 0.580 0.776
C 0.705 -3.030 -2.440
C 3.027 -3.632 -2.403
H 0.007 -1.538 1.189
O -3.432 4.548 3.393
C -0.791 1.010 1.557
H -0.327 -3.375 -4.286
H 3.969 -3.705 -1.874
H -2.896 6.481 3.922
C -1.139 2.403 1.690
C 2.942 -4.051 -3.728
H -4.040 6.357 2.577
H -0.166 -2.622 -1.942
H -2.749 2.195 3.061
H -4.580 5.972 4.236
H 1.667 -4.286 -5.438
H 2.181 -0.503 -0.698
C 1.735 -3.962 -4.409
C 0.591 -0.811 0.633
C 1.996 -2.668 -0.305
O -1.813 5.170 1.963
C 1.605 -1.233 -0.137
C -2.409 4.301 2.554
SMILES: COC(=O)/C=C/C=C/C=C/Cc1ccccc1

20
C8H9FO2
C 1.584 0.400 -1.835
O -2.414 -0.310 2.571
F 3.542 1.673 -4.652
C -1.357 -0.786 1.887
H 0.598 -1.080 0.178
C -2.864 -1.165 3.625
C 3.101 0.888 -3.663
H 2.098 -0.541 -1.670
H -2.071 -1.317 4.353
O -0.829 -1.844 2.132
C 2.065 1.243 -2.904
H -3.706 -0.654 4.076
H 3.670 -0.026 -3.567
H -1.515 1.071 0.728
C 0.543 0.720 -1.041
H -3.167 -2.130 3.226
C 0.081 -0.140 0.021
C -0.953 0.153 0.826
H 1.573 2.187 -3.098
H 0.021 1.658 -1.195
SMILES: COC(=O)/C=C/C=C/C=C/F